A relaxed molecule: calculated positions (Å); atoms in no particular order

{"atoms": ["H", "F", "C", "O", "Cl", "H", "H", "F", "C", "C", "H", "F", "C"],
 "positions": [[1.497, 1.53, -1.912], [-1.733, -0.237, 2.405], [1.318, 0.542, -1.491], [-0.012, 0.133, 1.042], [-1.122, 0.383, -2.711], [-1.819, -0.034, -0.027], [1.846, 0.456, -0.546], [0.297, -0.486, 3.082], [-0.139, 0.325, -1.288], [-0.506, -0.619, 2.047], [1.71, -0.195, -2.191], [-0.579, -1.909, 1.72], [-0.755, 0.111, -0.131]]}

Bonds of each atom but hydrogen, with their lengths:
F2: C10 1.334
C3: H1 1.089, H7 1.086, C9 1.487, H11 1.089
O4: C10 1.349, C13 1.389
Cl5: C9 1.730
F8: C10 1.317
C9: C3 1.487, Cl5 1.730, C13 1.328
C10: F2 1.334, O4 1.349, F8 1.317, F12 1.333
F12: C10 1.333
C13: O4 1.389, H6 1.079, C9 1.328

Double bond: C9=C13

SMILES: C/C(Cl)=C\OC(F)(F)F

Atoms in the order of the SMILES: C3, C9, Cl5, C13, O4, C10, F12, F2, F8